Calculated positions (Å), relaxed molecules. Atoms in no particular order

Positions:
C1 -0.818 -0.180 -1.043
N2 -0.067 0.646 -4.597
O3 -0.041 1.654 -5.288
N4 2.240 -2.188 1.957
C5 1.512 -2.036 3.210
C6 -0.721 2.062 -2.699
H7 -1.294 3.171 -0.966
H8 1.063 -3.000 3.459
C9 -0.478 -0.329 -2.380
O10 0.187 -0.480 -5.000
C11 -0.427 0.797 -3.184
C12 -1.095 1.084 -0.507
H13 2.883 -2.964 2.022
H14 -0.683 2.913 -3.361
C15 0.078 -0.362 1.995
C16 -1.460 1.287 0.900
H17 -1.377 0.913 2.942
H18 -0.110 -0.804 4.036
C19 0.423 -1.014 3.114
C20 -1.062 2.193 -1.362
H21 -2.184 2.074 1.078
H22 2.797 -1.363 1.774
H23 0.612 -0.582 1.081
H24 -0.265 -1.298 -2.803
H25 2.152 -1.772 4.062
C26 -0.973 0.637 1.975
H27 -0.893 -1.057 -0.418

Bonds of each atom but hydrogen, with their lengths:
C1: C9 1.388, C12 1.401, H27 1.080
N2: O3 1.222, O10 1.223, C11 1.466
O3: N2 1.222
N4: C5 1.457, H13 1.010, H22 1.012
C5: N4 1.457, H8 1.092, C19 1.497, H25 1.098
C6: C11 1.386, H14 1.079, C20 1.386
C9: C1 1.388, C11 1.385, H24 1.079
O10: N2 1.223
C11: N2 1.466, C6 1.386, C9 1.385
C12: C1 1.401, C16 1.468, C20 1.401
C15: C19 1.340, H23 1.081, C26 1.450
C16: C12 1.468, H21 1.084, C26 1.347
C19: C5 1.497, C15 1.340, H18 1.085
C20: C6 1.386, H7 1.080, C12 1.401
C26: C15 1.450, C16 1.347, H17 1.084

Double bonds: N2=O10, C15=C19, C16=C26
Aromatic bonds: C1:C9, C1:C12, C6:C11, C6:C20, C9:C11, C12:C20

SMILES: NC/C=C/C=C\c1ccc([N+](=O)[O-])cc1

Atoms in the order of the SMILES: N4, C5, C19, C15, C26, C16, C12, C20, C6, C11, N2, O10, O3, C9, C1

Positions:
H1 1.444 1.774 -1.264
O2 -0.921 -0.047 2.934
C3 -0.063 1.238 0.224
H4 -0.677 2.032 -0.201
H5 -1.562 0.095 -1.759
O6 0.746 -1.448 2.989
H7 1.963 0.544 -0.139
N8 -0.302 -1.096 1.077
C9 1.108 0.899 -0.712
H10 0.611 0.082 -2.698
C11 -0.854 -0.510 -1.192
H12 -1.145 -1.553 -1.303
H13 0.564 -1.498 0.747
C14 0.586 -0.217 -1.652
H15 0.250 1.562 1.215
H16 -1.911 0.120 0.626
N17 -0.142 -0.830 2.422
C18 -0.901 -0.039 0.259
H19 1.207 -1.110 -1.573

Bonds of each atom but hydrogen, with their lengths:
O2: N17 1.217
C3: H4 1.090, C9 1.537, H15 1.089, C18 1.528
O6: N17 1.221
N8: H13 1.010, N17 1.380, C18 1.465
C9: H1 1.088, C3 1.537, H7 1.089, C14 1.550
C11: H5 1.090, H12 1.089, C14 1.540, C18 1.526
C14: C9 1.550, H10 1.088, C11 1.540, H19 1.091
N17: O2 1.217, O6 1.221, N8 1.380
C18: C3 1.528, N8 1.465, C11 1.526, H16 1.086

Double bond: O2=N17

SMILES: O=[N+]([O-])NC1CCCC1

Atoms in the order of the SMILES: O2, N17, O6, N8, C18, C11, C14, C9, C3

Positions:
H1 0.110 3.214 0.276
C2 -0.508 -1.201 0.064
C3 -0.493 2.438 -0.177
Br4 -2.349 2.860 0.226
O5 1.118 -2.878 0.129
C6 -0.144 1.099 0.389
S7 0.830 0.886 1.671
H8 -1.261 -1.795 -0.449
H9 -0.407 2.434 -1.259
H10 -0.604 -1.326 1.140
O11 1.601 -1.061 -1.107
O12 -0.743 0.138 -0.320
C13 0.862 -1.662 -0.380
H14 1.986 -3.142 -0.202

Bonds of each atom but hydrogen, with their lengths:
C2: H8 1.088, H10 1.087, O12 1.413, C13 1.512
C3: H1 1.082, Br4 1.946, C6 1.495, H9 1.085
Br4: C3 1.946
O5: C13 1.343, H14 0.966
C6: C3 1.495, S7 1.624, O12 1.336
S7: C6 1.624
O11: C13 1.198
O12: C2 1.413, C6 1.336
C13: C2 1.512, O5 1.343, O11 1.198

Double bonds: C6=S7, O11=C13

SMILES: O=C(O)COC(=S)CBr

Atoms in the order of the SMILES: O11, C13, O5, C2, O12, C6, S7, C3, Br4

Positions:
C1 0.703 1.207 1.898
C2 0.864 -0.010 1.101
H3 -1.196 2.801 3.367
C4 1.849 -1.997 -1.808
H5 1.418 -3.013 0.071
C6 0.971 -0.993 0.408
H7 -0.761 -1.627 -1.555
C8 0.777 -2.884 -2.478
H9 1.616 1.803 1.818
H10 0.472 -2.628 -3.489
H11 1.795 -0.970 -2.164
H12 -2.833 3.677 -0.556
S13 -0.929 2.205 -0.166
H14 -3.040 4.122 2.024
C15 1.063 -2.140 -0.477
C16 -1.300 2.774 2.292
C17 -0.181 -2.519 -1.324
C18 -2.207 3.277 0.223
H19 2.883 -2.332 -1.817
H20 0.591 0.949 2.953
H21 -0.838 -3.290 -0.930
C22 -0.482 2.035 1.486
H23 1.057 -3.935 -2.445
C24 -2.294 3.490 1.568

Bonds of each atom but hydrogen, with their lengths:
C1: C2 1.464, H9 1.093, H20 1.092, C22 1.503
C2: C1 1.464, C6 1.207
C4: C8 1.544, H11 1.088, C15 1.552, H19 1.087
C6: C2 1.207, C15 1.452
C8: C4 1.544, H10 1.087, C17 1.544, H23 1.088
S13: C18 1.713, C22 1.720
C15: C4 1.552, H5 1.090, C6 1.452, C17 1.552
C16: H3 1.080, C22 1.366, C24 1.423
C17: H7 1.089, C8 1.544, C15 1.552, H21 1.087
C18: H12 1.076, S13 1.713, C24 1.365
C22: C1 1.503, S13 1.720, C16 1.366
C24: H14 1.079, C16 1.423, C18 1.365

Triple bond: C2#C6
Aromatic bonds: S13:C18, S13:C22, C16:C22, C16:C24, C18:C24

SMILES: C(#CC1CCC1)Cc1cccs1

Atoms in the order of the SMILES: C2, C6, C15, C17, C8, C4, C1, C22, C16, C24, C18, S13

Positions:
H1 1.574 0.696 4.039
C2 -0.086 -0.165 -0.092
C3 -1.469 0.397 -2.016
H4 3.496 0.482 2.631
C5 -1.953 1.554 -2.851
N6 -0.652 0.743 -0.968
H7 -3.017 1.426 -3.029
H8 -1.776 2.521 -2.387
C9 1.170 -0.612 1.658
O10 -1.762 -0.755 -2.254
H11 -0.434 1.710 -0.807
H12 -1.445 1.523 -3.813
C13 -0.124 -1.515 0.036
O14 0.678 0.413 0.859
H15 -0.661 -2.194 -0.597
H16 0.906 -2.763 1.593
Si17 2.264 -0.191 3.084
H18 2.600 -1.470 3.736
C19 0.695 -1.794 1.176

Bonds of each atom but hydrogen, with their lengths:
C2: N6 1.383, C13 1.357, O14 1.350
C3: C5 1.507, N6 1.373, O10 1.212
C5: C3 1.507, H7 1.086, H8 1.087, H12 1.088
N6: C2 1.383, C3 1.373, H11 1.004
C9: O14 1.390, Si17 1.846, C19 1.362
O10: C3 1.212
C13: C2 1.357, H15 1.072, C19 1.431
O14: C2 1.350, C9 1.390
Si17: H1 1.475, H4 1.475, C9 1.846, H18 1.474
C19: C9 1.362, C13 1.431, H16 1.076

Double bond: C3=O10
Aromatic bonds: C2:C13, C2:O14, C9:O14, C9:C19, C13:C19

SMILES: CC(=O)Nc1ccc([SiH3])o1

Atoms in the order of the SMILES: C5, C3, O10, N6, C2, C13, C19, C9, Si17, O14

Positions:
H1 0.360 0.207 -2.453
H2 3.862 -0.616 -3.380
H3 2.377 -0.152 -4.231
C4 -0.669 0.064 1.515
O5 0.142 -0.146 2.383
H6 -4.133 0.245 4.281
H7 2.295 1.766 -2.612
C8 -2.329 0.242 3.150
O9 -1.978 0.272 1.765
H10 -2.023 -0.710 3.586
H11 2.507 -1.821 -1.661
C12 -3.815 0.403 3.250
C13 2.462 0.757 -2.243
H14 -4.329 -0.297 2.594
C15 1.927 -1.311 -2.430
H16 -1.230 0.354 -0.585
C17 1.214 -0.069 -1.833
H18 1.312 -2.038 -2.954
H19 3.181 0.788 -1.425
F20 -4.186 1.684 2.880
H21 -1.814 1.043 3.677
C22 -0.399 0.124 0.066
C23 2.814 -0.355 -3.254
C24 0.832 -0.101 -0.403
H25 1.614 -0.329 0.316

Bonds of each atom but hydrogen, with their lengths:
C4: O5 1.206, O9 1.349, C22 1.475
O5: C4 1.206
C8: O9 1.429, H10 1.091, C12 1.498, H21 1.088
O9: C4 1.349, C8 1.429
C12: H6 1.090, C8 1.498, H14 1.088, F20 1.384
C13: H7 1.087, C17 1.552, H19 1.090, C23 1.544
C15: H11 1.090, C17 1.552, H18 1.087, C23 1.543
C17: H1 1.091, C13 1.552, C15 1.552, C24 1.480
F20: C12 1.384
C22: C4 1.475, H16 1.080, C24 1.336
C23: H2 1.087, H3 1.089, C13 1.544, C15 1.543
C24: C17 1.480, C22 1.336, H25 1.086

Double bonds: C4=O5, C22=C24

SMILES: O=C(/C=C/C1CCC1)OCCF

Atoms in the order of the SMILES: O5, C4, C22, C24, C17, C13, C23, C15, O9, C8, C12, F20